Conformers of CCOc1ncccc1NO (calculated, isolated molecules, atoms numbered as in the SMILES, hydrogens last, machine-learned potential, ±0.4 kJ/mol):

conformer  shape                                                                       energy above the lowest (kJ/mol)
1          C1-C2-O3-C4 179°; C2-O3-C4-N5 0°; C8-C9-N10-O11 -29°; C9-N10-O11-H21 125°   0.00
2          C1-C2-O3-C4 81°; C2-O3-C4-N5 2°; C8-C9-N10-O11 29°; C9-N10-O11-H21 -123°    1.52
3          C1-C2-O3-C4 -80°; C2-O3-C4-N5 -3°; C8-C9-N10-O11 30°; C9-N10-O11-H21 -125°  1.59
4          C1-C2-O3-C4 -81°; C2-O3-C4-N5 -1°; C8-C9-N10-O11 28°; C9-N10-O11-H21 55°    12.08